Calculated electron affinities of radicals (gas phase, 298.15 K, machine-learned potential, ±0.5 kcal/mol)

radical: anion, electron affinity (kcal/mol)
- O=C(O)[C]1CCNN1: O=C(O)[C-]1CCNN1, 29.4
- N#C[CH]OC(=O)NCC=O: N#C[CH-]OC(=O)NCC=O, 39.2
- N#CCOC(=O)N[CH]C=O: N#CCOC(=O)N[CH-]C=O, 50.1
- N#C[CH]C(O)CC(=O)CC#N: N#C[CH-]C(O)CC(=O)CC#N, 54.5
- [CH2]S(=O)(=O)c1nc(C(C)C)cs1: [CH2-]S(=O)(=O)c1nc(C(C)C)cs1, 61.2
- N#CCC(=O)[CH]C(O)CC#N: N#CCC(=O)[CH-]C(O)CC#N, 74.8
- N#CCC(=O)CC([O])CC#N: N#CCC(=O)CC([O-])CC#N, 81.8
- N#C[CH]C(=O)CC(O)CC#N: N#C[CH-]C(=O)CC(O)CC#N, 83.0
- N#CCOC(=O)[N]CC=O: N#CCOC(=O)[N-]CC=O, 84.8